Isomers, computed (isolated molecules, 298.15 K)

**C12H22N2O3S2 (±1.2 kJ/mol)**

| isomer | ΔH relative to the lowest isomer listed (kJ/mol) |
| --- | --- |
| CCO[C@H]1CC[C@]2(C(=O)OC)SCS[C@H]2NC[C@@H]1N | 0.8 |
| CCO[C@H]1CC[C@@]2(C(=O)OC)SCS[C@@H]2NC[C@H]1N | 14.6 |
| CCO[C@H]1CC[C@]2(C(=O)OC)SCS[C@@H]2NC[C@@H]1N | 3.7 |
| CCO[C@H]1CC[C@]2(C(=O)OC)SCS[C@H]2NC[C@H]1N | 0.0 |

**C10H20O2S (±2 kJ/mol)**

| isomer | ΔH relative to the lowest isomer listed (kJ/mol) |
| --- | --- |
| CC(C)(C)[C@H]1CC[C@@H](S(C)(=O)=O)C1 | 9.7 |
| CC(C)[C@@H]1CC[C@@H](S(C)(=O)=O)CC1 | 0.4 |
| CC(C)[C@H]1CCC[C@@H](S(C)(=O)=O)C1 | 0.0 |
| CC(C)(C)[C@]1(CCO)CO[C@H](S)C1 | 64.6 |

**C21H34O2Si (±1.4 kJ/mol)**

| isomer | ΔH relative to the lowest isomer listed (kJ/mol) |
| --- | --- |
| C#C[C@H]1C[C@@H](C)[C@H]2C[C@H](C(=O)OC3CCCCC3)C[C@@]12[Si](C)(C)C | 7.3 |
| C#C[C@H]1C[C@@H](C)[C@H]2C[C@@H](C(=O)OC3CCCCC3)C[C@]12[Si](C)(C)C | 73.7 |
| C#C[C@H]1C[C@H](C)[C@H]2C[C@H](C(=O)OC3CCCCC3)C[C@@]12[Si](C)(C)C | 0.0 |
| C#C[C@H]1C[C@H](C)[C@@H]2C[C@H](C(=O)OC3CCCCC3)C[C@]12[Si](C)(C)C | 11.7 |

**C15H23N7O (±1.4 kJ/mol)**

| isomer | ΔH relative to the lowest isomer listed (kJ/mol) |
| --- | --- |
| CN[C@H]1C[C@@](C)(CCCc2cnncn2)[C@]1(N)Cc1ncon1 | 0.0 |
| CN[C@H]1C[C@](C)(CCCc2cnncn2)[C@]1(N)Cc1ncon1 | 9.1 |
| CN[C@H]1C[C@@](C)(CCCc2cnncn2)[C@@]1(N)Cc1ncon1 | 10.2 |
| CN[C@H]1C[C@](C)(CCCc2cnncn2)[C@@]1(N)Cc1ncon1 | 10.9 |

**C9H10ClNOS (±2 kJ/mol)**

| isomer | ΔH relative to the lowest isomer listed (kJ/mol) |
| --- | --- |
| O=C(Cc1ccncc1)SCCCl | 38.7 |
| CS[C@H](Cl)NC(=O)c1ccccc1 | 8.9 |
| O=C(CCCl)SCc1ccncc1 | 39.2 |
| C[S@](=O)C(=N)Cc1ccc(Cl)cc1 | 137.2 |
| NCc1cccc(S)c1CC(=O)Cl | 21.3 |
| CSc1cccc(NC(=O)CCl)c1 | 0.0 |

**C10H10N2O2S (±1 kJ/mol)**

| isomer | ΔH relative to the lowest isomer listed (kJ/mol) |
| --- | --- |
| C[S@](=O)/C(Cc1ccc(C#N)cc1)=N/O | 1.8 |
| C[S@](=O)/C(Cc1ccc(C#N)cc1)=N\O | 0.0 |

**C12H13BClN3O3S (±1.3 kJ/mol)**

| isomer | ΔH relative to the lowest isomer listed (kJ/mol) |
| --- | --- |
| N#CO/N=C/c1cc2c(c(Cl)n1)CSCC[C@H](B(O)O)C2 | 0.0 |
| N#CO/N=C\c1cc2c(c(Cl)n1)CSCC[C@H](B(O)O)C2 | 17.2 |

**C8H15NO2S (±2 kJ/mol)**

| isomer | ΔH relative to the lowest isomer listed (kJ/mol) |
| --- | --- |
| CS(=O)(=O)[C@H]1CC[C@@H]2CN[C@@H]2C1 | 0.0 |
| C=C[C@H](OC(=O)CN(C)C)SC | 10.3 |
| CC(C)(C)/N=C/C=C/S(C)(=O)=O | 18.9 |